## Geometry (calculated, isolated molecules, Å, at the energy minimum)

### CN(C)[C@@]12CNCCC[C@@H]1C[C@H](S(=O)(=O)c1ccccc1)C2, C17H26N2O2S

48
C17H26N2O2S
O 2.682 2.565 0.441
H 2.384 -0.294 0.472
N 0.637 -2.628 1.530
H -1.172 -0.706 1.630
C 0.493 3.429 -0.669
C -1.879 -1.909 -1.567
S 1.588 2.082 -0.352
H -0.521 0.470 -1.082
H 2.029 -2.109 -0.813
H 0.068 -3.705 -0.338
C -0.226 3.458 -1.859
H -1.457 -3.992 -1.930
H 0.403 1.576 1.571
C -1.990 -1.704 -0.056
H -2.936 -1.202 0.162
H 2.688 -2.413 2.116
C 0.617 0.997 0.672
H 1.978 -4.023 2.291
C -1.263 5.509 -1.134
H 0.952 4.396 1.189
H -0.644 6.261 0.781
H -1.014 -2.311 2.799
H 0.484 -1.557 3.385
C -0.531 5.473 0.050
H -0.649 -2.896 -3.029
C 0.356 4.430 0.288
H 2.394 -3.428 0.692
C 1.998 -3.136 1.661
C 0.946 -1.968 -0.795
C -1.108 4.509 -2.088
N 0.282 -3.197 -1.187
H -1.576 -0.975 -2.043
H 1.668 -0.283 2.071
H -0.074 2.678 -2.590
H -1.511 1.185 0.187
C -0.879 -0.874 0.592
H -1.669 4.548 -3.011
H -2.868 -2.135 -1.972
H 0.752 -1.183 -1.526
C 1.434 -0.271 1.007
H -2.037 -2.677 0.442
C 0.066 -2.423 2.850
C -0.671 0.519 -0.004
H 0.273 -3.308 3.449
C 0.542 -1.476 0.614
C -0.927 -3.040 -1.982
O 1.839 1.414 -1.599
H -1.949 6.324 -1.316

Rotational constants (GHz): 0.489, 0.167, 0.150

### N#CCNC(=O)OCC(N)=O, C5H7N3O3

18
C5H7N3O3
C -0.453 -0.172 1.801
O 2.108 -0.056 0.995
H -1.035 1.316 -0.296
N -0.881 0.783 -2.593
H 0.389 -0.153 2.486
H 1.006 -1.756 -2.841
H -1.206 -0.869 2.156
O -0.034 -0.646 0.515
C -0.263 -0.162 -2.345
N -1.217 1.797 0.566
C -1.070 1.215 1.773
C 0.536 -1.338 -1.954
H 2.473 -0.761 -1.336
C 1.285 -0.517 0.251
H -1.660 2.697 0.537
H -0.141 -2.085 -1.547
N 1.564 -1.018 -0.994
O -1.401 1.724 2.826

Rotational constants (GHz): 1.657, 0.822, 0.614

### Cc1n[nH]c(C(N)=O)c1NC(=O)Nc1cncnc1, C10H11N7O2

30
C10H11N7O2
O 2.923 -2.343 -2.379
N 0.170 -2.392 -2.349
O -0.042 0.113 2.721
N -0.037 0.815 0.540
H -0.214 2.532 -1.423
C -0.235 2.989 -0.439
H 0.562 -2.640 -3.242
C 2.362 -2.068 -1.332
C -2.659 -1.844 -0.269
H -0.138 2.331 2.862
H -0.444 5.928 0.878
H -3.422 -2.072 -1.008
N 2.991 -1.731 -0.188
C -0.051 -1.811 -0.266
H -2.810 -0.826 0.090
H -2.784 -2.514 0.581
C 0.024 -0.124 1.534
N -0.338 4.312 -0.394
H 0.028 -2.094 1.793
N -1.155 -2.359 -2.154
C 0.883 -2.074 -1.257
C -0.153 2.199 0.706
N -0.294 4.199 1.982
C -1.311 -2.002 -0.880
N 0.223 -1.423 1.066
H 3.994 -1.738 -0.174
C -0.362 4.851 0.826
H 2.465 -1.561 0.652
C -0.191 2.869 1.930
H 0.016 0.478 -0.408

Rotational constants (GHz): 0.607, 0.218, 0.207